Reaction enthalpies from bond strengths (computed, gas phase, 298.15 K, bond dissociation enthalpies in kJ/mol, from a machine-learned potential, ±2 kJ/mol)

C#CCBC + CCl -> C#CCC + CBCl
Broken: C-B in C#CCBC 390, C-Cl in CCl 350
Formed: C-C in C#CCC 330, B-Cl in CBCl 524
ΔH = 740 - 854 = -114 kJ/mol

C#CCBC(=C)C + ClCl -> C#CCBC(=C)CCl + Cl
Broken: C-H in C#CCBC(=C)C 374, Cl-Cl in ClCl 242
Formed: C-Cl in C#CCBC(=C)CCl 301, H-Cl in Cl 431
ΔH = 616 - 732 = -116 kJ/mol

C#CCBCC(C)=O + Cl -> C#CCBC(Cl)C(C)=O + [H][H]
Broken: C-H in C#CCBCC(C)=O 384, Cl-H in Cl 431
Formed: C-Cl in C#CCBC(Cl)C(C)=O 303, H-H in [H][H] 435
ΔH = 815 - 738 = 77 kJ/mol

C=C(C)BCc1ccc(OC)cc1 + O -> C=C(C)BCO + COc1ccccc1
Broken: C-C in C=C(C)BCc1ccc(OC)cc1 400, O-H in O 496
Formed: C-O in C=C(C)BCO 347, C-H in COc1ccccc1 476
ΔH = 896 - 823 = 73 kJ/mol